Reaction energies (computed, isolated molecules, 298.15 K, ±3 kJ/mol)

reaction	type	ΔH (kJ/mol)	ΔG (kJ/mol)
CN(C)C(O)C(=O)OCC#N + water, O → CN(C)C(O)C(=O)OCC(N)=O	addition of water to the C≡N bond	-106	-55
CN(C)C(O)C(=O)OCC#N + methane, C → CC(O)N(C)C + N#CCOC=O	exchange of groups with methane	30	22
CN(C)C(O)C(=O)OCC#N → CN(C)C(=O)C(=O)OCC#N + hydrogen, [H][H]	loss of hydrogen from the alcohol	26	-15
CN(C)C(O)C(=O)OCC#N + chlorine, ClCl → CN(C)C(O)(Cl)C(=O)OCC#N + hydrogen chloride, Cl	chlorination of a saturated carbon	-125	-119
CN(C)C(O)C(=O)OCC#N + methane, C → hydrogen cyanide, C#N + CCOC(=O)C(O)N(C)C	exchange of groups with methane	5	4
CN(C)C(O)C(=O)OCC#N + water, O → CN(C)C(O)C(=O)O + N#CCO	hydrolysis of the C(=O)-O bond	0	-4
CN(C)C(O)C(=O)OCC#N + chlorine, ClCl → CN(CCl)C(O)C(=O)OCC#N + hydrogen chloride, Cl	chlorination of a saturated carbon	-136	-133
CCCC(=O)C(N)=O + hydrogen, [H][H] → CCCC(O)C(N)=O	hydrogenation of the C=O bond	-68	-30
CCCC(=O)C(N)=O + chlorine, ClCl → NC(=O)C(=O)CCCCl + hydrogen chloride, Cl	chlorination of a saturated carbon	-121	-116
CCCC(=O)C(N)=O + methanol, CO → CCCC(O)(OC)C(N)=O	addition of methanol to the carbonyl group	-45	12
CCCC(=O)C(N)=O + methane, C → CC(=O)C(N)=O + propane, CCC	exchange of groups with methane	11	5
CCCC(=O)C(N)=O + chlorine, ClCl → CCC(Cl)C(=O)C(N)=O + hydrogen chloride, Cl	chlorination of a saturated carbon	-111	-107
CCCC(=O)C(N)=O + hydrogen cyanide, C#N → CCCC(O)(C#N)C(N)=O	addition of hydrogen cyanide to the carbonyl group	-48	1
CCCC(=O)C(N)=O + hydroxylamine, NO → CCCC(=NO)C(N)=O + water, O	oxime formation	-52	-46
CCCC(=O)C(N)=O + methylamine, CN → CCCC(=NC)C(N)=O + water, O	imine formation with methylamine	-14	-10
C=CC=NS(C)=O + hydrogen, [H][H] → C=CCNS(C)=O	hydrogenation of the C=N bond	-65	-30
C=CC=NS(C)=O + hydrogen chloride, Cl → CC(Cl)C=NS(C)=O	addition of hydrogen chloride to the C=C bond	-51	-7
C=CC=NS(C)=O + bromine, BrBr → CS(=O)N=CC(Br)CBr	addition of bromine to the C=C bond	-101	-54
C=CC=NS(C)=O + water, O → CS(=O)N=CCCO	addition of water to the C=C bond	-32	16
C=CC=NS(C)=O + hydrogen bromide, Br → CS(=O)N=CCCBr	addition of hydrogen bromide to the C=C bond	-58	-15
C=CC=NS(C)=O + hydrogen, [H][H] → CCC=NS(C)=O	hydrogenation of the C=C bond	-117	-82
C=CC=NS(C)=O + methane, C → ethylene, C=C + CC=NS(C)=O	exchange of groups with methane	30	26
C=CC=NS(C)=O + hydrogen bromide, Br → CC(Br)C=NS(C)=O	addition of hydrogen bromide to the C=C bond	-61	-17